Computed interaction energies (isolated molecules, molecules kept rigid in the shapes that they have in contact, zero with the same shapes far apart, ±0.004 eV):

tetramethylammonium (C[N+](C)(C)C) and hydrogen bromide (Br), H···Br:

| distance (Å) | interaction energy (eV) |
| --- | --- |
| 2.67 | -0.135 |
| 2.87 | -0.170 |
| 3.07 | -0.178 |
| 3.27 | -0.173 |
| 3.47 | -0.160 |
| 3.77 | -0.137 |
| 4.07 | -0.114 |
| 4.57 | -0.083 |
| 5.07 | -0.062 |
| 6.07 | -0.036 |
| 7.07 | -0.020 |
| 9.07 | -0.010 |

O/C=N/O and toluene (Cc1ccccc1), H···C:

| distance (Å) | interaction energy (eV) |
| --- | --- |
| 1.99 | -0.138 |
| 2.19 | -0.227 |
| 2.39 | -0.248 |
| 2.59 | -0.236 |
| 2.79 | -0.210 |
| 3.09 | -0.166 |
| 3.39 | -0.127 |
| 3.89 | -0.080 |
| 4.39 | -0.050 |
| 5.39 | -0.021 |
| 6.39 | -0.009 |
| 8.39 | -0.003 |

FCN1CC1 and bromomethane (CBr), C···Br:

| distance (Å) | interaction energy (eV) |
| --- | --- |
| 3.48 | -0.073 |
| 3.68 | -0.151 |
| 3.88 | -0.169 |
| 4.08 | -0.159 |
| 4.28 | -0.139 |
| 4.58 | -0.105 |
| 4.88 | -0.077 |
| 5.38 | -0.046 |
| 5.88 | -0.028 |
| 6.88 | -0.011 |
| 7.88 | -0.006 |
| 9.88 | -0.002 |